Computed reaction energies (isolated molecules, 298.15 K, ±4 kJ/mol):

reaction: type, reaction enthalpy (kJ/mol), Gibbs energy of reaction (kJ/mol)
acetic acid (CC(=O)O) + FC(F)CCc1ccc(Cl)cc1 ⇌ O=C(O)C(Cc1ccc(Cl)cc1)C(F)F + methane (C): reverse of the exchange of groups with methane, -3, 9
O=C(O)C(Cc1ccc(Cl)cc1)C(F)(F)Cl + hydrogen chloride (Cl) ⇌ O=C(O)C(Cc1ccc(Cl)cc1)C(F)F + chlorine (ClCl): reverse of the chlorination of a saturated carbon, 117, 112
O=C(O)C(Cc1ccc(Cl)c(Cl)c1)C(F)F + hydrogen chloride (Cl) ⇌ O=C(O)C(Cc1ccc(Cl)cc1)C(F)F + chlorine (ClCl): reverse of the chlorination of the aromatic ring, 112, 108
COC(=O)C(Cc1ccc(Cl)cc1)C(F)F + water (O) ⇌ O=C(O)C(Cc1ccc(Cl)cc1)C(F)F + methanol (CO): reverse of the esterification with methanol, 25, 19